Calculated bond dissociation enthalpies (isolated molecules, 298.15 K, some bonds left out, ±2 kJ/mol):

O=C(OCC1CC1)C(O)c1ccccc1:

{"bond": "C-O", "radicals_formed": "O=[C]C(O)c1ccccc1 + [O]CC1CC1", "bond_dissociation_enthalpy_kj_per_mol": 429}
{"bond": "C-C", "radicals_formed": "[CH2]OC(=O)C(O)c1ccccc1 + [CH]1CC1", "bond_dissociation_enthalpy_kj_per_mol": 420}
{"bond": "C-C", "radicals_formed": "O=[C]OCC1CC1 + O[CH]c1ccccc1", "bond_dissociation_enthalpy_kj_per_mol": 328}
{"bond": "C-O", "radicals_formed": "O=C([CH]c1ccccc1)OCC1CC1 + hydroxyl radical, [OH]", "bond_dissociation_enthalpy_kj_per_mol": 337}
{"bond": "C-C", "radicals_formed": "O=C([CH]O)OCC1CC1 + phenyl radical, [c]1ccccc1", "bond_dissociation_enthalpy_kj_per_mol": 369}
{"bond": "C-H", "radicals_formed": "O=C(O[CH]C1CC1)C(O)c1ccccc1 + hydrogen atom, [H]", "bond_dissociation_enthalpy_kj_per_mol": 404}
{"bond": "C-H", "radicals_formed": "O=C(OC[C]1CC1)C(O)c1ccccc1 + hydrogen atom, [H]", "bond_dissociation_enthalpy_kj_per_mol": 450}
{"bond": "C-H", "radicals_formed": "O=C(OCC1[CH]C1)C(O)c1ccccc1 + hydrogen atom, [H]", "bond_dissociation_enthalpy_kj_per_mol": 456}
{"bond": "C-H", "radicals_formed": "O=C(OCC1CC1)[C](O)c1ccccc1 + hydrogen atom, [H]", "bond_dissociation_enthalpy_kj_per_mol": 321}
{"bond": "O-H", "radicals_formed": "[O]C(C(=O)OCC1CC1)c1ccccc1 + hydrogen atom, [H]", "bond_dissociation_enthalpy_kj_per_mol": 463}
{"bond": "C-H", "radicals_formed": "O=C(OCC1CC1)C(O)c1[c]cccc1 + hydrogen atom, [H]", "bond_dissociation_enthalpy_kj_per_mol": 473}
{"bond": "C-H", "radicals_formed": "O=C(OCC1CC1)C(O)c1c[c]ccc1 + hydrogen atom, [H]", "bond_dissociation_enthalpy_kj_per_mol": 471}
{"bond": "C-H", "radicals_formed": "O=C(OCC1CC1)C(O)c1cc[c]cc1 + hydrogen atom, [H]", "bond_dissociation_enthalpy_kj_per_mol": 472}

COc1c(C(C)(F)N2CC2(C)OC(F)(F)F)ccnc1C(=O)O:

{"bond": "C-O", "radicals_formed": "methyl radical, [CH3] + CC1(OC(F)(F)F)CN1C(C)(F)c1ccnc(C(=O)O)c1[O]", "bond_dissociation_enthalpy_kj_per_mol": 283}
{"bond": "C-O", "radicals_formed": "methoxy radical, C[O] + CC1(OC(F)(F)F)CN1C(C)(F)c1[c]c(C(=O)O)ncc1", "bond_dissociation_enthalpy_kj_per_mol": 416}
{"bond": "C-C", "radicals_formed": "COc1[c]ccnc1C(=O)O + C[C](F)N1CC1(C)OC(F)(F)F", "bond_dissociation_enthalpy_kj_per_mol": 417}
{"bond": "C-C", "radicals_formed": "COc1c([C](F)N2CC2(C)OC(F)(F)F)ccnc1C(=O)O + methyl radical, [CH3]", "bond_dissociation_enthalpy_kj_per_mol": 346}
{"bond": "C-F", "radicals_formed": "COc1c([C](C)N2CC2(C)OC(F)(F)F)ccnc1C(=O)O + fluorine atom, [F]", "bond_dissociation_enthalpy_kj_per_mol": 439}
{"bond": "C-N", "radicals_formed": "COc1c([C](C)F)ccnc1C(=O)O + CC1(OC(F)(F)F)C[N]1", "bond_dissociation_enthalpy_kj_per_mol": 316}
{"bond": "C-C", "radicals_formed": "COc1c(C(C)(F)N2C[C]2OC(F)(F)F)ccnc1C(=O)O + methyl radical, [CH3]", "bond_dissociation_enthalpy_kj_per_mol": 411}
{"bond": "C-O", "radicals_formed": "COc1c(C(C)(F)N2C[C]2C)ccnc1C(=O)O + [O]C(F)(F)F", "bond_dissociation_enthalpy_kj_per_mol": 433}
{"bond": "C-F", "radicals_formed": "COc1c(C(C)(F)N2CC2(C)O[C](F)F)ccnc1C(=O)O + fluorine atom, [F]", "bond_dissociation_enthalpy_kj_per_mol": 535}
{"bond": "C-C", "radicals_formed": "COc1[c]nccc1C(C)(F)N1CC1(C)OC(F)(F)F + O=[C]O", "bond_dissociation_enthalpy_kj_per_mol": 403}
{"bond": "C-O", "radicals_formed": "COc1c(C(C)(F)N2CC2(C)OC(F)(F)F)ccnc1[C]=O + hydroxyl radical, [OH]", "bond_dissociation_enthalpy_kj_per_mol": 466}
{"bond": "C-H", "radicals_formed": "[CH2]Oc1c(C(C)(F)N2CC2(C)OC(F)(F)F)ccnc1C(=O)O + hydrogen atom, [H]", "bond_dissociation_enthalpy_kj_per_mol": 417}
{"bond": "C-H", "radicals_formed": "[CH2]C(F)(c1ccnc(C(=O)O)c1OC)N1CC1(C)OC(F)(F)F + hydrogen atom, [H]", "bond_dissociation_enthalpy_kj_per_mol": 436}
{"bond": "C-H", "radicals_formed": "COc1c(C(C)(F)N2[CH]C2(C)OC(F)(F)F)ccnc1C(=O)O + hydrogen atom, [H]", "bond_dissociation_enthalpy_kj_per_mol": 442}
{"bond": "C-H", "radicals_formed": "[CH2]C1(OC(F)(F)F)CN1C(C)(F)c1ccnc(C(=O)O)c1OC + hydrogen atom, [H]", "bond_dissociation_enthalpy_kj_per_mol": 421}
{"bond": "C-H", "radicals_formed": "COc1c(C(C)(F)N2CC2(C)OC(F)(F)F)[c]cnc1C(=O)O + hydrogen atom, [H]", "bond_dissociation_enthalpy_kj_per_mol": 477}
{"bond": "C-H", "radicals_formed": "COc1c(C(C)(F)N2CC2(C)OC(F)(F)F)c[c]nc1C(=O)O + hydrogen atom, [H]", "bond_dissociation_enthalpy_kj_per_mol": 459}
{"bond": "O-H", "radicals_formed": "COc1c(C(C)(F)N2CC2(C)OC(F)(F)F)ccnc1C([O])=O + hydrogen atom, [H]", "bond_dissociation_enthalpy_kj_per_mol": 468}

CC(Cl)CN:

{"bond": "C-C", "radicals_formed": "methyl radical, [CH3] + NC[CH]Cl", "bond_dissociation_enthalpy_kj_per_mol": 374}
{"bond": "C-Cl", "radicals_formed": "C[CH]CN + chlorine atom, [Cl]", "bond_dissociation_enthalpy_kj_per_mol": 363}
{"bond": "C-C", "radicals_formed": "C[CH]Cl + [CH2]N", "bond_dissociation_enthalpy_kj_per_mol": 343}
{"bond": "C-N", "radicals_formed": "[CH2]C(C)Cl + amino radical, [NH2]", "bond_dissociation_enthalpy_kj_per_mol": 362}
{"bond": "C-H", "radicals_formed": "[CH2]C(Cl)CN + hydrogen atom, [H]", "bond_dissociation_enthalpy_kj_per_mol": 425}
{"bond": "C-H", "radicals_formed": "C[C](Cl)CN + hydrogen atom, [H]", "bond_dissociation_enthalpy_kj_per_mol": 406}
{"bond": "C-H", "radicals_formed": "CC(Cl)[CH]N + hydrogen atom, [H]", "bond_dissociation_enthalpy_kj_per_mol": 377}
{"bond": "N-H", "radicals_formed": "CC(Cl)C[NH] + hydrogen atom, [H]", "bond_dissociation_enthalpy_kj_per_mol": 420}

CC(=O)OCC(=O)N(C)CS(C)(=O)=O:

{"bond": "C-C", "radicals_formed": "methyl radical, [CH3] + CN(CS(C)(=O)=O)C(=O)CO[C]=O", "bond_dissociation_enthalpy_kj_per_mol": 407}
{"bond": "C-O", "radicals_formed": "acetyl radical, C[C]=O + CN(CS(C)(=O)=O)C(=O)C[O]", "bond_dissociation_enthalpy_kj_per_mol": 427}
{"bond": "C-O", "radicals_formed": "CC([O])=O + [CH2]C(=O)N(C)CS(C)(=O)=O", "bond_dissociation_enthalpy_kj_per_mol": 354}
{"bond": "C-C", "radicals_formed": "[CH2]OC(C)=O + CN([C]=O)CS(C)(=O)=O", "bond_dissociation_enthalpy_kj_per_mol": 361}
{"bond": "C-N", "radicals_formed": "CC(=O)OC[C]=O + C[N]CS(C)(=O)=O", "bond_dissociation_enthalpy_kj_per_mol": 392}
{"bond": "C-N", "radicals_formed": "CC(=O)OCC(=O)[N]CS(C)(=O)=O + methyl radical, [CH3]", "bond_dissociation_enthalpy_kj_per_mol": 387}
{"bond": "C-N", "radicals_formed": "C[N]C(=O)COC(C)=O + [CH2]S(C)(=O)=O", "bond_dissociation_enthalpy_kj_per_mol": 394}
{"bond": "C-S", "radicals_formed": "[CH2]N(C)C(=O)COC(C)=O + C[S](=O)=O", "bond_dissociation_enthalpy_kj_per_mol": 278}
{"bond": "C-S", "radicals_formed": "CC(=O)OCC(=O)N(C)C[S](=O)=O + methyl radical, [CH3]", "bond_dissociation_enthalpy_kj_per_mol": 305}
{"bond": "C-H", "radicals_formed": "[CH2]C(=O)OCC(=O)N(C)CS(C)(=O)=O + hydrogen atom, [H]", "bond_dissociation_enthalpy_kj_per_mol": 414}
{"bond": "C-H", "radicals_formed": "CC(=O)O[CH]C(=O)N(C)CS(C)(=O)=O + hydrogen atom, [H]", "bond_dissociation_enthalpy_kj_per_mol": 401}
{"bond": "C-H", "radicals_formed": "[CH2]N(CS(C)(=O)=O)C(=O)COC(C)=O + hydrogen atom, [H]", "bond_dissociation_enthalpy_kj_per_mol": 397}
{"bond": "C-H", "radicals_formed": "CC(=O)OCC(=O)N(C)[CH]S(C)(=O)=O + hydrogen atom, [H]", "bond_dissociation_enthalpy_kj_per_mol": 412}
{"bond": "C-H", "radicals_formed": "[CH2]S(=O)(=O)CN(C)C(=O)COC(C)=O + hydrogen atom, [H]", "bond_dissociation_enthalpy_kj_per_mol": 440}

CCC1CCC(N(C)C)CC1:

{"bond": "C-C", "radicals_formed": "methyl radical, [CH3] + [CH2]C1CCC(N(C)C)CC1", "bond_dissociation_enthalpy_kj_per_mol": 373}
{"bond": "C-C", "radicals_formed": "ethyl radical, [CH2]C + CN(C)C1CC[CH]CC1", "bond_dissociation_enthalpy_kj_per_mol": 367}
{"bond": "C-N", "radicals_formed": "CCC1CC[CH]CC1 + C[N]C", "bond_dissociation_enthalpy_kj_per_mol": 324}
{"bond": "C-N", "radicals_formed": "CCC1CCC([N]C)CC1 + methyl radical, [CH3]", "bond_dissociation_enthalpy_kj_per_mol": 319}
{"bond": "C-H", "radicals_formed": "[CH2]CC1CCC(N(C)C)CC1 + hydrogen atom, [H]", "bond_dissociation_enthalpy_kj_per_mol": 422}
{"bond": "C-H", "radicals_formed": "C[CH]C1CCC(N(C)C)CC1 + hydrogen atom, [H]", "bond_dissociation_enthalpy_kj_per_mol": 413}
{"bond": "C-H", "radicals_formed": "CC[C]1CCC(N(C)C)CC1 + hydrogen atom, [H]", "bond_dissociation_enthalpy_kj_per_mol": 409}
{"bond": "C-H", "radicals_formed": "CCC1[CH]CC(N(C)C)CC1 + hydrogen atom, [H]", "bond_dissociation_enthalpy_kj_per_mol": 413}
{"bond": "C-H", "radicals_formed": "CCC1C[CH]C(N(C)C)CC1 + hydrogen atom, [H]", "bond_dissociation_enthalpy_kj_per_mol": 414}
{"bond": "C-H", "radicals_formed": "CCC1CC[C](N(C)C)CC1 + hydrogen atom, [H]", "bond_dissociation_enthalpy_kj_per_mol": 385}
{"bond": "C-H", "radicals_formed": "[CH2]N(C)C1CCC(CC)CC1 + hydrogen atom, [H]", "bond_dissociation_enthalpy_kj_per_mol": 384}

O=C(O)CNC(=O)c1cccc(F)c1:

{"bond": "C-O", "radicals_formed": "O=[C]CNC(=O)c1cccc(F)c1 + hydroxyl radical, [OH]", "bond_dissociation_enthalpy_kj_per_mol": 463}
{"bond": "C-C", "radicals_formed": "O=[C]O + [CH2]NC(=O)c1cccc(F)c1", "bond_dissociation_enthalpy_kj_per_mol": 360}
{"bond": "C-N", "radicals_formed": "[CH2]C(=O)O + [NH]C(=O)c1cccc(F)c1", "bond_dissociation_enthalpy_kj_per_mol": 381}
{"bond": "C-N", "radicals_formed": "[NH]CC(=O)O + O=[C]c1cccc(F)c1", "bond_dissociation_enthalpy_kj_per_mol": 406}
{"bond": "C-C", "radicals_formed": "O=[C]NCC(=O)O + Fc1c[c]ccc1", "bond_dissociation_enthalpy_kj_per_mol": 427}
{"bond": "C-F", "radicals_formed": "O=C(O)CNC(=O)c1c[c]ccc1 + fluorine atom, [F]", "bond_dissociation_enthalpy_kj_per_mol": 528}
{"bond": "O-H", "radicals_formed": "[O]C(=O)CNC(=O)c1cccc(F)c1 + hydrogen atom, [H]", "bond_dissociation_enthalpy_kj_per_mol": 468}
{"bond": "C-H", "radicals_formed": "O=C(O)[CH]NC(=O)c1cccc(F)c1 + hydrogen atom, [H]", "bond_dissociation_enthalpy_kj_per_mol": 350}
{"bond": "N-H", "radicals_formed": "O=C(O)C[N]C(=O)c1cccc(F)c1 + hydrogen atom, [H]", "bond_dissociation_enthalpy_kj_per_mol": 454}
{"bond": "C-H", "radicals_formed": "O=C(O)CNC(=O)c1[c]ccc(F)c1 + hydrogen atom, [H]", "bond_dissociation_enthalpy_kj_per_mol": 469}
{"bond": "C-H", "radicals_formed": "O=C(O)CNC(=O)c1c[c]cc(F)c1 + hydrogen atom, [H]", "bond_dissociation_enthalpy_kj_per_mol": 474}
{"bond": "C-H", "radicals_formed": "O=C(O)CNC(=O)c1cc[c]c(F)c1 + hydrogen atom, [H]", "bond_dissociation_enthalpy_kj_per_mol": 483}
{"bond": "C-H", "radicals_formed": "O=C(O)CNC(=O)c1[c]c(F)ccc1 + hydrogen atom, [H]", "bond_dissociation_enthalpy_kj_per_mol": 477}